Relaxed molecules: calculated positions (nm); atoms in the order of the SMILES, hydrogens last

**O=C(O)/C=N/C(=O)Cc1ccc(Cl)cc1**

23
O=C(O)/C=N/C(=O)Cc1ccc(Cl)cc1
O 0.2269 0.1787 0.2688
C 0.1353 0.2243 0.2064
O 0.0562 0.3218 0.2517
C 0.1006 0.1745 0.0689
N 0.0001 0.2242 0.0096
C -0.0342 0.1793 -0.1203
O 0.0185 0.2245 -0.2185
C -0.1424 0.0737 -0.1212
C -0.0829 -0.0575 -0.0762
C 0.0094 -0.1232 -0.1578
C 0.0692 -0.2414 -0.1166
C 0.0366 -0.2941 0.0078
Cl 0.1109 -0.4413 0.0598
C -0.0548 -0.2307 0.0907
C -0.1138 -0.1122 0.0481
H -0.0090 0.3404 0.1825
H 0.1652 0.0971 0.0279
H -0.2230 0.1037 -0.0544
H -0.1805 0.0671 -0.2230
H 0.0348 -0.0812 -0.2542
H 0.1404 -0.2924 -0.1796
H -0.0789 -0.2732 0.1869
H -0.1849 -0.0622 0.1125

C4=N5 E: C2 and C6 on opposite sides

**FC(F)CO/C=C\C(F)(F)F**

16
FC(F)CO/C=C\C(F)(F)F
F -0.2105 0.0693 0.1143
C -0.1623 -0.0434 0.1726
F -0.2102 -0.0477 0.2993
C -0.0115 -0.0371 0.1782
O 0.0433 -0.0437 0.0482
C 0.0513 0.0737 -0.0181
C 0.0812 0.0852 -0.1474
C 0.1065 -0.0248 -0.2440
F 0.2327 -0.0209 -0.2900
F 0.0866 -0.1465 -0.1937
F 0.0268 -0.0127 -0.3514
H -0.2001 -0.1291 0.1171
H 0.0181 0.0543 0.2300
H 0.0258 -0.1234 0.2327
H 0.0335 0.1626 0.0412
H 0.0887 0.1845 -0.1888

C6=C7 Z: O5 and C8 on the same side

**C=C(/C=C\[Si](C)(C)C)C(=O)OC**

28
C=C(/C=C\[Si](C)(C)C)C(=O)OC
C 0.2087 0.0362 -0.0520
C 0.1484 0.0179 0.0661
C 0.0645 -0.0990 0.0970
C -0.0348 -0.1460 0.0197
Si -0.1154 -0.0760 -0.1343
C -0.2943 -0.1295 -0.1238
C -0.0404 -0.1506 -0.2886
C -0.1096 0.1104 -0.1433
C 0.1731 0.1205 0.1718
O 0.2335 0.2236 0.1557
O 0.1191 0.0843 0.2893
C 0.1404 0.1780 0.3952
H 0.1991 -0.0371 -0.1307
H 0.2692 0.1241 -0.0689
H 0.0872 -0.1486 0.1907
H -0.0823 -0.2365 0.0573
H -0.3028 -0.2380 -0.1173
H -0.3501 -0.0969 -0.2117
H -0.3427 -0.0869 -0.0358
H -0.0458 -0.2595 -0.2861
H 0.0642 -0.1226 -0.3010
H -0.0946 -0.1166 -0.3772
H -0.1371 0.1553 -0.0477
H -0.1813 0.1447 -0.2181
H -0.0114 0.1486 -0.1710
H 0.0927 0.1346 0.4824
H 0.2468 0.1921 0.4122
H 0.0955 0.2738 0.3703

C3=C4 Z: C2 and Si5 on the same side

**CC(=O)O[C@H](C)CC(=O)O**

20
CC(=O)O[C@H](C)CC(=O)O
C 0.1898 0.0417 0.2280
C 0.0531 0.0581 0.1687
O -0.0335 0.1300 0.2112
O 0.0388 -0.0195 0.0594
C -0.0863 -0.0069 -0.0111
C -0.1904 -0.0966 0.0522
C -0.0554 -0.0459 -0.1538
C 0.0377 0.0515 -0.2207
O 0.0592 0.1642 -0.1848
O 0.0944 -0.0020 -0.3308
H 0.2649 0.0683 0.1540
H 0.1990 0.1050 0.3154
H 0.2055 -0.0625 0.2552
H -0.1170 0.0973 -0.0062
H -0.2076 -0.0668 0.1553
H -0.1573 -0.2004 0.0500
H -0.2845 -0.0889 -0.0022
H -0.1474 -0.0482 -0.2124
H -0.0121 -0.1458 -0.1582
H 0.1494 0.0675 -0.3693

C5 [C@H]: H14, C6, C7 anticlockwise seen from O4

**CC(C)(C)C/N=C/CF**

23
CC(C)(C)C/N=C/CF
C 0.1445 0.0668 -0.0610
C 0.0297 0.1091 0.0302
C -0.0715 0.1918 -0.0484
C 0.0843 0.1915 0.1464
C -0.0379 -0.0152 0.0893
N -0.0939 -0.1007 -0.0137
C -0.0551 -0.2211 -0.0165
C -0.1107 -0.3164 -0.1173
F -0.0070 -0.3910 -0.1716
H 0.1963 0.1547 -0.0998
H 0.1082 0.0087 -0.1456
H 0.2172 0.0062 -0.0067
H -0.1535 0.2241 0.0160
H -0.0237 0.2810 -0.0893
H -0.1136 0.1341 -0.1305
H 0.0041 0.2221 0.2138
H 0.1333 0.2817 0.1094
H 0.1574 0.1348 0.2041
H 0.0343 -0.0695 0.1518
H -0.1204 0.0173 0.1533
H 0.0187 -0.2616 0.0536
H -0.1800 -0.3865 -0.0704
H -0.1608 -0.2621 -0.1969

N6=C7 E: C5 and C8 on opposite sides

**C=C/C=C(/C(=O)C(F)F)[Si](C)(C)C**

27
C=C/C=C(/C(=O)C(F)F)[Si](C)(C)C
C -0.0392 -0.3694 -0.0455
C -0.0523 -0.2387 -0.0190
C 0.0570 -0.1466 -0.0421
C 0.0590 -0.0126 -0.0196
C 0.1847 0.0594 -0.0487
O 0.2002 0.1771 -0.0212
C 0.3049 -0.0078 -0.1170
F 0.2693 -0.0633 -0.2355
F 0.3561 -0.1066 -0.0392
Si -0.0774 0.1026 0.0461
C -0.1053 0.2364 -0.0810
C -0.0238 0.1728 0.2102
C -0.2414 0.0163 0.0724
H 0.0535 -0.4092 -0.0846
H -0.1203 -0.4388 -0.0286
H -0.1456 -0.2010 0.0200
H 0.1460 -0.1947 -0.0810
H 0.3821 0.0667 -0.1345
H -0.1846 0.3035 -0.0475
H -0.1364 0.1934 -0.1763
H -0.0152 0.2952 -0.0974
H -0.1012 0.2389 0.2494
H -0.0078 0.0932 0.2833
H 0.0685 0.2297 0.2005
H -0.3132 0.0926 0.1033
H -0.2803 -0.0301 -0.0182
H -0.2379 -0.0586 0.1516

C3=C4 Z: C2 and Si10 on the same side

**Fc1cccc(/C=C\Cl)c1**

16
Fc1cccc(/C=C\Cl)c1
F -0.2726 0.0205 -0.2043
C -0.1852 0.0246 -0.1022
C -0.2243 0.0826 0.0169
C -0.1324 0.0848 0.1212
C -0.0050 0.0316 0.1057
C 0.0332 -0.0261 -0.0160
C 0.1643 -0.0860 -0.0422
C 0.2825 -0.0702 0.0180
Cl 0.3170 0.0325 0.1518
C -0.0598 -0.0299 -0.1206
H -0.3236 0.1236 0.0270
H -0.1607 0.1283 0.2160
H 0.0637 0.0337 0.1886
H 0.1674 -0.1530 -0.1274
H 0.3700 -0.1226 -0.0170
H -0.0348 -0.0745 -0.2158

C7=C8 Z: C6 and Cl9 on the same side

**COP(=O)(OC)O/C=C\OC(C)=O**

24
COP(=O)(OC)O/C=C\OC(C)=O
C 0.3641 -0.0903 -0.1068
O 0.2377 -0.0569 -0.0472
P 0.1091 -0.0683 -0.1353
O 0.1159 -0.0109 -0.2691
O 0.0756 -0.2213 -0.1276
C -0.0308 -0.2712 -0.2102
O -0.0013 -0.0042 -0.0413
C -0.0378 0.1275 -0.0594
C -0.1076 0.1923 0.0329
O -0.1430 0.1296 0.1500
C -0.2136 0.2042 0.2396
C -0.2428 0.1233 0.3619
O -0.2458 0.3180 0.2204
H 0.4402 -0.0582 -0.0366
H 0.3705 -0.1979 -0.1217
H 0.3755 -0.0384 -0.2016
H -0.1263 -0.2337 -0.1740
H -0.0280 -0.3793 -0.2016
H -0.0153 -0.2408 -0.3134
H -0.0094 0.1732 -0.1529
H -0.1397 0.2942 0.0201
H -0.2929 0.0308 0.3339
H -0.3048 0.1811 0.4294
H -0.1493 0.0965 0.4106

C8=C9 Z: O7 and O10 on the same side